Heats of reaction (calculated, gas phase, 298.15 K, machine-learned potential, ±0.6 kcal/mol)

reaction	reaction enthalpy (kcal/mol)	ΔG (kcal/mol)
CC(C)CC=CS(C)(=O)=O + C ⇌ C=CS(C)(=O)=O + CCC(C)C	7.4	5.4
CC(C)CC=CS(C)(=O)=O + C=CC=C ⇌ CC(C)CC1CC=CCC1S(C)(=O)=O	-38.7	-22.9
CC(C)CC=CS(C)(=O)=O + Cl ⇌ CC(C)CC(Cl)CS(C)(=O)=O	-14.1	-2.8
CC(C)CC=CS(C)(=O)=O + Cl ⇌ CC(C)CCC(Cl)S(C)(=O)=O	-12.2	-1.2
CC(C)CC=CS(C)(=O)=O + Br ⇌ CC(C)CCC(Br)S(C)(=O)=O	-14.5	-3.0
CC(C)CC=CS(C)(=O)=O + ClCl ⇌ CC(C)(Cl)CC=CS(C)(=O)=O + Cl	-32.7	-31.5
CC(C)CC=CS(C)(=O)=O + ClCl ⇌ CC(C)C(Cl)C=CS(C)(=O)=O + Cl	-29.3	-28.3
CC(C)CC=CS(C)(=O)=O + Br ⇌ CC(C)CC(Br)CS(C)(=O)=O	-17.0	-5.8